Computed bond lengths and angles of COC(Cc1cccs1)(OC)C(F)F (isolated molecules, atoms numbered as in the SMILES, hydrogens last)

{"bond": "C1-O2", "length_angstrom": 1.427}
{"bond": "O2-C3", "length_angstrom": 1.395}
{"bond": "C3-C4", "length_angstrom": 1.534}
{"bond": "C4-C5", "length_angstrom": 1.498}
{"bond": "C5:C6", "length_angstrom": 1.370}
{"bond": "C6:C7", "length_angstrom": 1.422}
{"bond": "C7:C8", "length_angstrom": 1.366}
{"bond": "C8:S9", "length_angstrom": 1.709}
{"bond": "C3-O10", "length_angstrom": 1.401}
{"bond": "O10-C11", "length_angstrom": 1.419}
{"bond": "C3-C12", "length_angstrom": 1.534}
{"bond": "C12-F13", "length_angstrom": 1.354}
{"bond": "C12-F14", "length_angstrom": 1.356}
{"bond": "S9:C5", "length_angstrom": 1.720}

{"angle": "C1-O2-C3", "value_degrees": 117.2}
{"angle": "O2-C3-C4", "value_degrees": 104.0}
{"angle": "O2-C3-O10", "value_degrees": 112.9}
{"angle": "O2-C3-C12", "value_degrees": 113.6}
{"angle": "C4-C3-O10", "value_degrees": 113.7}
{"angle": "C4-C3-C12", "value_degrees": 109.5}
{"angle": "O10-C3-C12", "value_degrees": 103.4}
{"angle": "C3-C4-C5", "value_degrees": 114.7}
{"angle": "C4-C5-C6", "value_degrees": 129.5}
{"angle": "C4-C5-S9", "value_degrees": 120.0}
{"angle": "C6-C5-S9", "value_degrees": 110.5}
{"angle": "C5-C6-C7", "value_degrees": 113.0}
{"angle": "C6-C7-C8", "value_degrees": 112.5}
{"angle": "C7-C8-S9", "value_degrees": 111.3}